# Geometry, computed (gas phase, Å, at the energy minimum)

47
C15H25BrN3PS2
H -2.794 -0.360 3.489
C 0.358 0.536 -0.316
H -0.362 3.068 3.432
H -1.515 0.682 1.805
C 0.459 2.425 -1.403
C -3.124 -0.865 -0.856
H -1.153 2.574 0.935
H -0.031 -1.578 -1.848
H 1.383 -1.506 -2.899
H 3.721 -1.680 -2.028
H 0.282 -0.968 1.026
C 3.009 -1.086 0.814
H 1.523 -2.113 -1.241
N -3.006 -1.180 2.936
P 3.055 0.634 -1.422
N 2.452 -2.016 1.222
S 0.415 2.217 2.753
Br -4.107 1.261 0.806
H 4.963 -0.460 -2.388
C -0.086 2.743 1.083
S -3.839 -2.235 0.069
H -0.436 3.045 -1.456
H 0.112 3.810 0.982
H -2.280 -1.242 -1.438
C -2.366 -2.577 1.059
C -1.981 -1.389 1.928
C 0.171 0.982 -1.775
C 3.643 0.108 0.279
H 1.275 2.915 -1.933
H 3.560 -0.615 -3.437
H 1.798 2.113 0.347
C -1.605 -0.144 1.094
N -0.342 -0.445 0.424
C 1.303 0.045 -1.405
H -0.558 0.647 -2.500
H -3.885 -0.503 -1.544
H 3.479 0.924 0.982
C 1.037 -1.374 -1.874
C -2.615 0.267 0.016
H -1.549 -2.852 0.394
C 3.894 -0.672 -2.402
H -3.897 -1.009 2.486
C 0.749 1.999 0.061
H -1.064 -1.666 2.460
H 4.719 -0.051 0.210
H -2.151 1.014 -0.623
H -2.610 -3.425 1.696

Structure: C[P@](CC#N)[C@]1(C)[C@@H]2C[C@@H](CS)[C@@]21N[C@@H]1[C@@H](N)CSC[C@H]1Br

25
C8H14NOP
H 0.530 1.859 2.321
C 0.688 -0.247 -1.862
H 0.706 1.874 -2.097
H -1.751 2.180 -2.041
H -2.219 1.134 0.225
H 1.595 -1.706 1.409
N -0.632 -3.869 0.921
H 1.768 0.779 1.643
C -0.517 -0.175 0.157
H 1.708 -0.366 -2.220
C -1.320 1.222 -1.750
C -0.026 -3.013 1.411
O 0.770 -0.252 -0.441
P -0.378 -0.363 1.992
C 0.060 1.037 -2.370
C 0.692 -1.889 1.991
C -1.228 1.116 -0.230
H 1.315 0.681 3.364
C 0.947 0.854 2.353
H -0.001 1.006 -3.459
H -1.989 0.441 -2.121
H 0.101 -1.114 -2.191
H 0.966 -2.125 3.019
H -0.664 1.966 0.164
H -1.121 -1.029 -0.186

Structure: C[P@](CC#N)[C@H]1CCCCO1

34
C13H16ClN2OP
C 1.791 -0.086 -1.762
H 2.061 0.660 -3.758
H 0.664 -1.516 2.315
N 1.155 -0.851 0.437
C 3.067 0.560 -1.220
H -2.257 1.220 4.726
C 0.321 -0.928 1.472
H -0.756 1.057 -1.564
C -2.161 2.258 2.916
H -2.279 0.915 0.361
H 2.583 -2.032 -1.281
Cl 2.797 2.234 -0.655
C -3.622 -0.398 2.445
C -0.467 0.492 -0.692
H -4.293 -0.425 3.303
H -0.646 1.331 4.022
H 3.434 0.001 -0.365
H -3.821 0.507 1.873
C -1.701 1.190 3.788
N -2.563 3.048 2.171
C -0.933 -0.313 1.522
O 0.970 -2.796 -3.788
C 0.770 -0.145 -0.634
H 0.187 -2.444 -1.975
P -1.900 -0.520 3.055
C 2.194 -1.522 -2.165
H 1.057 1.703 -2.752
H 2.961 -1.493 -2.939
H -3.829 -1.270 1.827
C 1.027 -2.316 -2.681
C 1.289 0.667 -2.989
C -1.326 0.408 0.395
H 0.401 0.196 -3.410
H 3.827 0.608 -1.995

Structure: C[P@](CC#N)c1ccc([C@@](C)(CCl)CC=O)nc1

15
C4H5N4PS
C 1.382 -0.853 0.685
H -2.336 -0.131 1.148
P -0.392 -1.207 0.245
C 1.653 0.563 0.882
S -1.150 1.423 -2.866
H 1.999 -1.237 -0.126
N 0.275 0.637 -3.146
H -0.899 0.852 1.490
H 1.623 -1.407 1.591
C -0.473 -0.104 -1.207
N 1.794 1.701 1.036
N 0.514 -0.168 -2.161
N -1.475 0.725 -1.442
C -1.290 -0.162 1.445
H -1.225 -0.630 2.427

Structure: C[P@](CC#N)c1nnsn1

16
C4H5BrN5P
N 0.570 2.966 -0.299
H 1.822 -0.693 -0.524
Br -1.314 1.854 2.958
N -0.070 1.108 0.524
H 1.994 -0.960 1.229
C 1.390 -1.176 0.349
H -2.011 -0.423 -1.086
C -1.009 -0.848 -1.053
H 1.368 -2.257 0.205
N 0.565 1.702 -0.526
C -1.067 -2.270 -1.355
N -0.042 3.262 0.884
C -0.424 2.108 1.362
H -0.380 -0.334 -1.780
P -0.319 -0.628 0.658
N -1.072 -3.411 -1.545

Structure: C[P@](CC#N)n1nnnc1Br

55
C18H31ClNO2PS
H -1.169 2.053 -3.601
C 1.389 1.767 1.984
H -1.910 2.326 -2.040
H -3.042 0.560 -4.263
H 1.471 -0.890 3.869
C 0.594 2.049 -0.493
H -3.565 -2.651 -2.598
C 1.776 -0.962 2.815
C -2.306 -1.566 -1.266
H -0.624 0.947 1.716
H -3.499 2.201 -3.882
H 1.459 -1.314 -2.123
H -3.973 1.128 -1.456
H 3.300 -0.186 1.543
H -1.531 -2.326 -1.394
C -1.609 -0.229 -0.997
H 1.025 2.761 2.270
H -2.314 0.481 -0.559
H -5.087 -0.985 -1.619
H 1.181 -3.019 2.633
H 0.024 0.838 3.355
H 2.620 -0.364 -1.196
Cl -5.787 1.573 -2.815
C 0.280 0.766 2.291
H -2.873 -1.854 -0.377
H 1.116 -0.901 -0.427
C -4.453 -0.730 -2.470
C 1.559 -0.545 -1.356
H 3.906 -0.296 4.393
O 2.873 1.866 0.116
H -0.864 -0.414 -0.222
O 0.688 -0.555 1.989
H -0.851 -0.354 -3.018
H 5.454 -1.981 3.817
H 4.899 -1.853 2.141
P 0.798 0.988 -2.027
C -4.202 0.775 -2.457
C -3.215 -1.623 -2.488
N 4.137 -0.418 3.413
C -0.959 0.409 -2.239
C 2.992 -0.060 2.585
C 2.068 -2.409 2.476
H -2.634 -1.415 -3.388
H 2.363 -2.490 1.428
H 0.639 3.087 -0.829
C 2.623 1.400 2.805
C 4.596 -1.763 3.184
S 3.369 -3.070 3.540
C 1.722 1.870 0.494
H 3.470 2.027 2.540
H -5.036 -0.946 -3.368
H 2.400 1.556 3.865
C -3.141 1.272 -3.441
H -0.379 1.895 -0.031
C -1.770 1.574 -2.824

Structure: C[P@](CC(=O)[C@H]1CO[C@H]2CSCN[C@@H]2C1)[C@H]1CCCC[C@H](Cl)CC1